Calculated enthalpies of homolysis (gas phase, 298.15 K, ±2 kJ/mol)

CCC(=O)C=CCC#N

bond	radicals formed	enthalpy of homolysis (kJ/mol)
C-C	[CH3] + [CH2]C(=O)C=CCC#N	351.9
C-C	[CH2]C + N#CCC=C[C]=O	354.4
C-C	CC[C]=O + [CH]=CCC#N	406.8
C-C	[CH]=CC(=O)CC + [CH2]C#N	392.3
C-C	[CH2]C=CC(=O)CC + [C]#N	429.3
C-H	[CH2]CC(=O)C=CCC#N + [H]	425.3
C-H	C[CH]C(=O)C=CCC#N + [H]	378.4
C-H	CCC(=O)[C]=CCC#N + [H]	465.6
C-H	CCC(=O)C=[C]CC#N + [H]	463.4
C-H	CCC(=O)C=C[CH]C#N + [H]	334.4

CSc1ccc(S)o1

bond	radicals formed	enthalpy of homolysis (kJ/mol)
C-S	[CH3] + [S]c1ccc(S)o1	245.3
C-S	C[S] + Sc1cc[c]o1	390.0
C-S	CSc1cc[c]o1 + [SH]	393.2
C-H	[CH2]Sc1ccc(S)o1 + [H]	400.4
C-H	CSc1[c]cc(S)o1 + [H]	502.4
C-H	CSc1c[c]c(S)o1 + [H]	502.2
S-H	CSc1ccc([S])o1 + [H]	293.8